# Isomers (computed, gas phase, 298.15 K)

## C8H15FO2Si (±0.2 kcal/mol)

| isomer | enthalpy above the lowest of these (kcal/mol) |
| --- | --- |
| C[Si](C)(C)/C=C\C(=O)OCCF | 0.8 |
| C[Si](C)(C)/C=C/C(=O)OCCF | 0.0 |

## C7H4F3NO2 (±0.2 kcal/mol)

| isomer | enthalpy above the lowest of these (kcal/mol) |
| --- | --- |
| C#C[C@@H]1C(=O)NC(=O)[C@@H]1C(F)(F)F | 2.8 |
| C#C[C@@H]1C(=O)NC(=O)[C@H]1C(F)(F)F | 0.0 |

## C8H16N6S (±0.2 kcal/mol)

| isomer | enthalpy above the lowest of these (kcal/mol) |
| --- | --- |
| C[C@@H]1C[C@H](S[C@@](C)(N)c2nnn[nH]2)CN1 | 1.5 |
| C[C@@H]1C[C@@H](S[C@](C)(N)c2nnn[nH]2)CN1 | 1.1 |
| C[C@@H]1C[C@@H](S[C@@](C)(N)c2nnn[nH]2)CN1 | 0.9 |
| C[C@@H]1C[C@H](S[C@](C)(N)c2nnn[nH]2)CN1 | 0.0 |

## C13H20ClFN4O3S (±0.3 kcal/mol)

| isomer | enthalpy above the lowest of these (kcal/mol) |
| --- | --- |
| C[C@@H]1CC[C@@](C#N)([C@@](S)(CCl)NN)N[C@@](C)(C(=O)O)[C@@]1(F)C=O | 3.0 |
| C[C@@H]1CC[C@@](C#N)([C@](S)(CCl)NN)N[C@@](C)(C(=O)O)[C@]1(F)C=O | 1.7 |
| C[C@@H]1CC[C@@](C#N)([C@](S)(CCl)NN)N[C@](C)(C(=O)O)[C@@]1(F)C=O | 1.4 |
| C[C@@H]1CC[C@](C#N)([C@@](S)(CCl)NN)N[C@@](C)(C(=O)O)[C@@]1(F)C=O | 0.0 |

## C9H8N2O4S (±0.7 kcal/mol)

| isomer | enthalpy above the lowest of these (kcal/mol) |
| --- | --- |
| CS(=O)(=O)c1ccc2c([N+](=O)[O-])c[nH]c2c1 | 61.0 |
| CS(=O)(=O)c1cc2cccc([N+](=O)[O-])c2[nH]1 | 60.7 |
| CS(=O)(=O)c1cccc2cc([N+](=O)[O-])[nH]c12 | 60.2 |
| CS(=O)(=O)c1c[nH]c2cc([N+](=O)[O-])ccc12 | 59.6 |
| N#CCNS(=O)(=O)c1cccc(C(=O)O)c1 | 0.0 |

## C7H12O3S (±0.5 kcal/mol)

| isomer | enthalpy above the lowest of these (kcal/mol) |
| --- | --- |
| O=C(CCCO)SC[C@@H]1CO1 | 50.0 |
| C=C(C)CC(=O)OC[S@@](C)=O | 48.1 |
| CC(=O)CCSC(=O)CCO | 18.8 |
| CSCC(=O)OCCC(C)=O | 17.0 |
| CSCOC(=O)CCC(C)=O | 15.2 |
| CCCSC(=O)CC(=O)OC | 14.0 |
| CCCC(=O)SCC(=O)OC | 13.2 |
| CCCSC(=O)CCC(=O)O | 0.0 |